**Conformers (computed, isolated molecules, atoms numbered as in the SMILES, hydrogens last, ±0.4 kJ/mol)**

N#CC[C@@H](Cc1ccc(N)cc1)C(=O)O

conformer	shape	relative energy (kJ/mol)
1	C2-C3-C4-C5 59°; C3-C4-C5-C6 57°; C4-C5-C6-C7 -94°; C8-C9-N10-H23 -26°; C3-C4-C13-O14 -173°	0.00
2	C2-C3-C4-C5 -53°; C3-C4-C5-C6 -57°; C4-C5-C6-C7 -75°; C8-C9-N10-H23 157°; C3-C4-C13-O14 4°	0.32
3	C2-C3-C4-C5 61°; C3-C4-C5-C6 179°; C4-C5-C6-C7 84°; C8-C9-N10-H23 156°; C3-C4-C13-O14 -56°	1.72
4	C2-C3-C4-C5 173°; C3-C4-C5-C6 -62°; C4-C5-C6-C7 106°; C8-C9-N10-H23 157°; C3-C4-C13-O14 -31°	1.81
5	C2-C3-C4-C5 176°; C3-C4-C5-C6 179°; C4-C5-C6-C7 82°; C8-C9-N10-H23 26°; C3-C4-C13-O14 -55°	3.86

ClCc1cc(Cc2ccccc2)[nH]n1

conformer	shape	relative energy (kJ/mol)
1	Cl1-C2-C3-C4 63°; C4-C5-C6-C7 157°; C5-C6-C7-C8 102°	0.00
2	Cl1-C2-C3-C4 63°; C4-C5-C6-C7 -158°; C5-C6-C7-C8 75°	0.00
3	Cl1-C2-C3-C4 67°; C4-C5-C6-C7 151°; C5-C6-C7-C8 110°	0.11
4	Cl1-C2-C3-C4 62°; C4-C5-C6-C7 -137°; C5-C6-C7-C8 53°	0.39
5	Cl1-C2-C3-C4 72°; C4-C5-C6-C7 -56°; C5-C6-C7-C8 -47°	5.38

FCC/C=C\c1cccs1

conformer	shape	relative energy (kJ/mol)
1	F1-C2-C3-C4 66°; C2-C3-C4-C5 -111°; C4-C5-C6-C7 40°	0.00
2	F1-C2-C3-C4 64°; C2-C3-C4-C5 146°; C4-C5-C6-C7 31°	0.39
3	F1-C2-C3-C4 178°; C2-C3-C4-C5 147°; C4-C5-C6-C7 28°	1.97

CNC1(P(C)C)CCCCCC1

conformer	shape	relative energy (kJ/mol)
1	C1-N2-C3-P4 169°; N2-C3-P4-C5 43°	0.00
2	C1-N2-C3-P4 69°; N2-C3-P4-C5 160°	3.63
3	C1-N2-C3-P4 175°; N2-C3-P4-C5 -77°	5.48
4	C1-N2-C3-P4 168°; N2-C3-P4-C5 -61°	6.28
5	C1-N2-C3-P4 -173°; N2-C3-P4-C5 -56°	12.00